Proton affinities, computed (gas phase, 298.15 K, ±0.5 kcal/mol)

COCNC(=O)CN:

ion formed: atom; proton affinity (kcal/mol)
- COCNC(=O)C[NH3+]: N; 220.3
- COCNC(=[OH+])CN: O; 219.6

Nc1nccc(S)n1:

- Nc1nc(S)cc[nH+]1: N; 222.3
- Nc1nccc(S)[nH+]1: N; 216.6
- [NH3+]c1nccc(S)n1: N; 203.7
- Nc1nccc([SH2+])n1: S; 183.9